# Calculated reaction enthalpies from bond strengths (gas phase, 298.15 K, bond dissociation enthalpies in kJ/mol, machine-learned potential, ±2 kJ/mol)

N#CCOC(=O)CF + methane, C → CC(=O)CF + N#CCO
Broken: C-O in N#CCOC(=O)CF 413, C-H in methane, C 438
Formed: C-C in CC(=O)CF 361, O-H in N#CCO 449
ΔH = 851 - 810 = 41 kJ/mol